Geometry, calculated (gas phase, Å, at the energy minimum)

25
C7H14O3S
H -1.449 0.300 1.822
C -3.029 -0.879 -0.034
H 2.051 2.744 0.959
H 2.433 2.290 -1.556
H 1.022 1.209 -1.718
O 2.831 2.194 1.107
H -1.170 -1.458 1.894
H -1.217 -1.940 -1.838
C -0.846 -1.861 -0.816
H -3.445 -0.964 -1.037
H 2.859 0.241 1.711
O 0.442 -0.390 1.346
C -1.517 -0.699 -0.096
S 2.901 0.125 -0.629
C 0.893 0.823 1.065
C -0.992 -0.550 1.320
H -1.298 0.230 -0.628
H -1.065 -2.802 -0.307
H -3.513 -0.038 0.462
C 2.403 0.878 0.955
C 2.107 1.275 -1.765
H 0.235 -1.738 -0.852
H -3.286 -1.789 0.511
H 2.440 0.994 -2.761
O 0.210 1.805 0.884

Structure: CS[C@@H](O)C(=O)OCC(C)C

23
C7H12O3S
H -0.313 1.787 1.762
S 2.799 -0.167 -0.583
H 2.883 -2.004 0.877
C 0.239 0.161 -1.422
C -1.057 1.191 1.254
C 2.203 -1.735 0.072
H 1.194 -1.648 0.469
H -3.211 0.731 1.524
H -2.006 0.889 -0.643
H -0.581 -0.571 2.515
C -1.222 -0.229 1.717
C -1.244 1.521 -0.190
H -1.465 -0.966 0.967
C -2.269 0.795 2.049
H -2.340 1.148 3.066
O 1.687 -1.007 -2.900
O -0.002 1.361 -0.915
H 0.913 -1.557 -2.716
H 1.946 0.968 -2.447
C 1.642 0.035 -1.977
H -1.502 2.567 -0.331
O -0.536 -0.768 -1.449
H 2.242 -2.503 -0.696

Structure: CS[C@@H](O)C(=O)OCC1CC1

29
C11H14O3S
H -0.988 -1.017 -2.052
H -1.614 1.301 0.513
S -0.058 -3.158 -2.288
C 1.178 3.916 0.012
O 0.701 -0.795 -0.219
C -1.027 -1.892 -1.405
C 1.406 -0.467 0.995
H 1.537 -1.373 1.583
C -0.350 -1.588 -0.085
C 0.673 0.599 1.795
H 2.370 -0.104 0.649
H -1.358 -4.759 -1.053
H 1.296 0.838 2.659
H -2.387 -2.549 -0.252
C 0.407 1.838 0.986
C -0.827 2.031 0.369
C -1.060 3.152 -0.421
C -0.298 -4.545 -1.164
O -0.753 -2.052 0.958
H -0.260 0.182 2.169
H 0.154 -4.361 -0.192
C -0.057 4.097 -0.603
H -2.024 3.287 -0.892
C 1.406 2.794 0.799
H -0.236 4.969 -1.215
H 2.368 2.661 1.279
H 0.189 -5.398 -1.630
O -2.351 -2.257 -1.173
H 1.961 4.650 -0.120

Structure: CS[C@@H](O)C(=O)OCCc1ccccc1